## Conformers (calculated, gas phase, atoms numbered as in the SMILES, hydrogens last, ±0.1 kcal/mol)

### CP(C)/C=C/[C@H]1C[C@@H]1CC#N

conformer: shape | energy above the lowest (kcal/mol)
1: C1-P2-C4-C5 131°; C4-C5-C6-C7 -86°; C7-C8-C9-C10 -35° | 0.00
2: C1-P2-C4-C5 -132°; C4-C5-C6-C7 13°; C7-C8-C9-C10 82° | 0.15
3: C1-P2-C4-C5 -131°; C4-C5-C6-C7 -95°; C7-C8-C9-C10 -153° | 0.22

### CP(C)/C=C\[C@H]1C[C@H]1CC#N

1: C1-P2-C4-C5 -144°; C4-C5-C6-C7 172°; C7-C8-C9-C10 149° | 0.00
2: C1-P2-C4-C5 76°; C4-C5-C6-C7 165°; C7-C8-C9-C10 152° | 0.52
3: C1-P2-C4-C5 178°; C4-C5-C6-C7 169°; C7-C8-C9-C10 -87° | 1.18
4: C1-P2-C4-C5 75°; C4-C5-C6-C7 174°; C7-C8-C9-C10 15° | 1.41
5: C1-P2-C4-C5 -100°; C4-C5-C6-C7 -147°; C7-C8-C9-C10 -85° | 2.05